Heats of reaction, computed (isolated molecules, 298.15 K, from a machine-learned potential, ±0.8 kcal/mol)

reaction: type | ΔH (kcal/mol)
- CC(C)c1cccc(NCC(C)(C)C)c1 + ClCl → CC(C)c1cccc(NCC(C)(C)C)c1Cl + Cl: chlorination of the aromatic ring | -30.7
- CC(C)c1cccc(NCC(C)(C)C)c1 + O[N+](=O)[O-] → CC(C)c1cc(NCC(C)(C)C)ccc1[N+](=O)[O-] + O: nitration of the aromatic ring with nitric acid | -30.0
- CC(C)c1cccc(NCC(C)(C)C)c1 + C → CC + CC(C)CNc1cccc(C(C)C)c1: exchange of groups with methane | 4.8
- CC(C)c1cccc(NCC(C)(C)C)c1 + C → CCC + Cc1cccc(NCC(C)(C)C)c1: exchange of groups with methane | 4.0
- CC(C)c1cccc(NCC(C)(C)C)c1 + ClCl → CC(C)c1cccc(NC(Cl)C(C)(C)C)c1 + Cl: chlorination of a saturated carbon | -34.7
- CC(C)c1cccc(NCC(C)(C)C)c1 + ClCl → CC(C)c1cc(Cl)cc(NCC(C)(C)C)c1 + Cl: chlorination of the aromatic ring | -30.4
- CC(C)c1cccc(NCC(C)(C)C)c1 + ClCl → CC(C)(C)CNc1cccc(C(C)(C)Cl)c1 + Cl: chlorination of a saturated carbon | -31.5
- CC(C)c1cccc(NCC(C)(C)C)c1 + O[N+](=O)[O-] → CC(C)c1cccc(NCC(C)(C)C)c1[N+](=O)[O-] + O: nitration of the aromatic ring with nitric acid | -29.6
- CC(C)c1cccc(NCC(N)=O)c1 + C → CC + CCc1cccc(NCC(N)=O)c1: exchange of groups with methane | 4.1
- CC(C)c1cccc(NCC(N)=O)c1 + C → CC(N)=O + CNc1cccc(C(C)C)c1: exchange of groups with methane | 6.2
- CC(C)c1cccc(NCC(N)=O)c1 + ClCl → CC(C)c1cccc(NC(Cl)C(N)=O)c1 + Cl: chlorination of a saturated carbon | -30.7
- CC(C)c1cccc(NCC(N)=O)c1 + O[N+](=O)[O-] → CC(C)c1cc(NCC(N)=O)cc([N+](=O)[O-])c1 + O: nitration of the aromatic ring with nitric acid | -30.9
- CC(C)c1cccc(NCC(N)=O)c1 + ClCl → CC(C)c1cc(NCC(N)=O)ccc1Cl + Cl: chlorination of the aromatic ring | -28.6
- CC(C)c1cccc(NCC(N)=O)c1 + ClCl → CC(CCl)c1cccc(NCC(N)=O)c1 + Cl: chlorination of a saturated carbon | -28.7
- CC(C)c1cccc(NCC(N)=O)c1 + O[N+](=O)[O-] → CC(C)c1cc(NCC(N)=O)ccc1[N+](=O)[O-] + O: nitration of the aromatic ring with nitric acid | -27.8
- CC(C)c1cccc(NCC(N)=O)c1 + ClCl → CC(C)c1cccc(NCC(N)=O)c1Cl + Cl: chlorination of the aromatic ring | -29.9
- CC(C)c1cccc(NCC=O)c1 + [H][H] → CC(C)c1cccc(NCCO)c1: hydrogenation of the C=O bond | -17.5
- CC(C)c1cccc(NCC=O)c1 + ClCl → CC(C)c1ccc(Cl)c(NCC=O)c1 + Cl: chlorination of the aromatic ring | -30.4
- CC(C)c1cccc(NCC=O)c1 + ClCl → CC(C)c1cccc(NCC=O)c1Cl + Cl: chlorination of the aromatic ring | -30.0
- CC(C)c1cccc(NCC=O)c1 + ClCl → CC(C)(Cl)c1cccc(NCC=O)c1 + Cl: chlorination of a saturated carbon | -31.6
- CC(C)c1cccc(NCC=O)c1 + O[N+](=O)[O-] → CC(C)c1cc(NCC=O)cc([N+](=O)[O-])c1 + O: nitration of the aromatic ring with nitric acid | -32.1
- CC(C)c1cccc(NCC=O)c1 + CO → COC(O)CNc1cccc(C(C)C)c1: addition of methanol to the carbonyl group | -13.4
- CC(C)c1cccc(NCC=O)c1 + NO → CC(C)c1cccc(NCC=NO)c1 + O: oxime formation | -11.8
- CC(C)c1cccc(NCC=O)c1 + O[N+](=O)[O-] → CC(C)c1ccc([N+](=O)[O-])c(NCC=O)c1 + O: nitration of the aromatic ring with nitric acid | -31.7
- CC(C)c1cccc(NCCl)c1 + ClCl → CC(C)(Cl)c1cccc(NCCl)c1 + Cl: chlorination of a saturated carbon | -31.4
- CC(C)c1cccc(NCCl)c1 + ClCl → CC(C)c1cccc(NC(Cl)Cl)c1 + Cl: chlorination of a saturated carbon | -25.4
- CC(C)c1cccc(NCCl)c1 + O → CC(C)c1cccc(NCO)c1 + Cl: exchange of chlorine for hydroxyl | 4.5
- CC(C)c1cccc(NCCl)c1 + O[N+](=O)[O-] → CC(C)c1cccc(NCCl)c1[N+](=O)[O-] + O: nitration of the aromatic ring with nitric acid | -27.6
- CC(C)c1cccc(NCCl)c1 + ClCl → CC(C)c1ccc(Cl)c(NCCl)c1 + Cl: chlorination of the aromatic ring | -30.3
- CC(C)c1cccc(NCCl)c1 + C → CCC + Cc1cccc(NCCl)c1: exchange of groups with methane | 4.0
- CC(C)c1cccc(NCCl)c1 + O[N+](=O)[O-] → CC(C)c1ccc([N+](=O)[O-])c(NCCl)c1 + O: nitration of the aromatic ring with nitric acid | -31.8
- CC(C)c1cccc(NCCl)c1 + ClCl → CC(C)c1cccc(NCCl)c1Cl + Cl: chlorination of the aromatic ring | -29.7